Calculated positions (Å) and forces (eV/Å, ±0.009), distorted molecules. Atoms in the order of the SMILES, hydrogens last

# O=C(/C=C/C(F)(F)F)Cc1ccc(F)cc1

Energy above the relaxed shape: 4.60 eV

{"atoms": ["O", "C", "C", "C", "C", "F", "F", "F", "C", "C", "C", "C", "C", "F", "C", "C", "H", "H", "H", "H", "H", "H", "H", "H"],
 "positions": [[1.36, -1.41, -2.09], [1.08, -0.52, -1.41], [1.69, -0.38, -0.13], [2.53, -1.16, 0.47], [3.19, -1.28, 1.75], [2.87, -0.16, 2.35], [2.93, -2.18, 2.54], [4.44, -1.26, 1.65], [0.25, 0.63, -1.9], [-1.01, 0.68, -0.91], [-1.32, 1.8, -0.01], [-2.38, 1.92, 0.81], [-3.16, 0.81, 0.84], [-4.18, 0.81, 1.54], [-2.98, -0.45, 0.05], [-1.86, -0.39, -0.82], [1.31, 0.58, 0.58], [2.76, -2.15, -0.22], [-0.08, 0.48, -2.85], [0.72, 1.53, -1.8], [-0.59, 2.57, -0.23], [-2.51, 2.57, 1.42], [-3.73, -1.28, 0.23], [-1.67, -1.32, -1.53]],
 "forces": [[0.98, -5.19, -3.9], [-0.66, 4.39, 0.81], [-1.85, 5.55, 5.48], [1.13, -6.97, -4.18], [-1.88, 4.74, -1.45], [-0.79, 3.01, 2.05], [-2.56, -5.4, 2.92], [5.7, -0.03, -1.5], [-2.57, -1.43, 4.7], [-0.31, 1.82, 1.09], [3.42, -1.1, -4.02], [1.94, -8.05, -6.53], [2.06, -4.5, -4.19], [-4.55, 0.19, 3.55], [0.51, 3.07, 1.27], [-0.93, -3.6, -1.39], [0.94, -2.44, -2.24], [-0.32, 2.28, 1.57], [-0.91, -0.59, -3.02], [1.52, 2.28, 0.19], [-0.12, 0.71, 0.78], [-1.61, 8.24, 6.97], [1.25, 1.11, -0.54], [-0.4, 1.91, 1.57]]}

# CN(C)/C=C/C=C\C=C\Oc1ccccc1

Energy above the relaxed shape: 3.16 eV

{"atoms": ["C", "N", "C", "C", "C", "C", "C", "C", "C", "O", "C", "C", "C", "C", "C", "C", "H", "H", "H", "H", "H", "H", "H", "H", "H", "H", "H", "H", "H", "H", "H", "H", "H"],
 "positions": [[-3.89, 0.41, -2.36], [-4.16, -0.99, -2.31], [-5.63, -1.49, -2.27], [-3.29, -1.75, -1.42], [-2.18, -1.18, -0.84], [-1.28, -2.06, -0.1], [-0.28, -1.76, 0.64], [0.2, -0.38, 0.7], [1.4, -0.14, 1.36], [1.81, 1.17, 1.43], [3.15, 1.44, 1.54], [4.2, 0.59, 1.04], [5.51, 0.8, 1.1], [5.94, 1.98, 1.77], [4.93, 2.85, 2.31], [3.65, 2.6, 2.18], [-4.21, 0.88, -1.36], [-2.99, 0.69, -2.68], [-4.72, 0.9, -3.05], [-5.55, -2.49, -2.38], [-6.13, -1.13, -1.42], [-6.06, -1.11, -3.11], [-3.49, -2.75, -1.43], [-1.95, -0.18, -0.88], [-1.71, -3.15, -0.01], [0.33, -2.48, 1.07], [-0.26, 0.43, 0.16], [1.96, -0.9, 1.81], [3.78, -0.33, 0.55], [6.18, 0.17, 0.82], [6.91, 2.23, 1.83], [5.21, 3.86, 2.74], [2.8, 3.22, 2.53]],
 "forces": [[-7.16, 1.36, 1.46], [0.1, -3.15, 1.2], [4.13, 3.35, 0.66], [0.48, 5.73, -1.48], [-1.29, -4.02, 0.0], [-5.16, -3.77, -1.5], [2.54, 3.27, 0.71], [3.19, -0.69, 1.66], [-3.42, 1.58, -2.4], [0.97, 0.19, 0.44], [3.43, -0.72, -0.14], [-5.78, -2.15, -1.02], [-1.4, 6.1, 3.59], [-4.52, -0.47, -0.17], [5.57, 1.83, -0.02], [-7.18, -1.36, -0.63], [1.06, -0.29, -0.94], [3.37, 0.65, -0.98], [1.73, -1.01, 0.85], [-0.05, -3.48, 0.14], [-0.69, 0.09, 1.29], [-1.37, 1.11, -2.28], [-0.47, -2.85, 0.32], [0.22, 2.45, -0.32], [1.11, 2.03, -0.56], [0.73, -1.25, 1.01], [-0.26, 0.21, 0.03], [1.01, -0.91, 0.87], [0.81, 0.87, 0.39], [4.05, -4.14, -2.21], [3.2, 0.76, 0.3], [-0.08, -1.53, -0.36], [1.13, 0.2, 0.13]]}

# CS(=O)(=O)CC(=N)OCc1ccc(F)cc1

Energy above the relaxed shape: 0.29 eV

{"atoms": ["C", "S", "O", "O", "C", "C", "N", "O", "C", "C", "C", "C", "C", "F", "C", "C", "H", "H", "H", "H", "H", "H", "H", "H", "H", "H", "H", "H"],
 "positions": [[1.37, -0.09, -1.65], [1.34, -1.82, -2.0], [2.63, -2.21, -2.5], [0.16, -2.11, -2.76], [1.15, -2.58, -0.4], [-0.04, -2.01, 0.34], [-1.25, -2.06, -0.01], [0.38, -1.36, 1.44], [-0.62, -0.54, 2.1], [-0.76, 0.77, 1.4], [-1.81, 1.02, 0.53], [-1.89, 2.22, -0.17], [-0.89, 3.16, 0.02], [-0.95, 4.23, -0.6], [0.17, 2.95, 0.88], [0.23, 1.75, 1.57], [1.51, 0.4, -2.62], [0.43, 0.21, -1.21], [2.21, 0.13, -1.0], [2.07, -2.43, 0.16], [1.02, -3.63, -0.62], [-1.34, -2.57, -0.89], [-0.23, -0.41, 3.11], [-1.56, -1.08, 2.13], [-2.56, 0.26, 0.38], [-2.7, 2.43, -0.85], [0.92, 3.72, 1.01], [1.05, 1.56, 2.25]],
 "forces": [[0.02, 0.01, 0.0], [-0.02, -0.01, 0.02], [0.01, 0.0, -0.01], [0.01, 0.01, 0.0], [0.0, -0.01, 0.0], [0.01, 0.01, 0.01], [-0.01, 0.0, 0.01], [0.02, -0.03, -0.02], [-0.03, 0.04, -0.01], [0.01, -0.02, 0.05], [-0.07, -0.03, -0.04], [-0.01, -0.43, 0.23], [0.22, -4.32, 2.5], [-0.3, 5.2, -3.02], [0.09, -0.41, 0.27], [0.07, 0.0, 0.03], [0.0, 0.0, 0.0], [-0.01, 0.0, 0.0], [0.0, 0.0, 0.0], [0.0, 0.0, 0.0], [-0.01, 0.0, 0.0], [0.0, 0.0, -0.01], [0.0, -0.01, 0.0], [0.01, 0.0, 0.0], [0.01, 0.0, 0.01], [0.0, 0.01, -0.01], [-0.01, 0.01, -0.01], [-0.02, -0.01, 0.0]]}

# O=C(C[SiH3])OC(=O)CCF

Energy above the relaxed shape: 0.89 eV

{"atoms": ["O", "C", "C", "Si", "O", "C", "O", "C", "C", "F", "H", "H", "H", "H", "H", "H", "H", "H", "H"],
 "positions": [[-0.71, -0.66, -2.63], [-0.64, -0.52, -1.39], [-1.38, -1.35, -0.55], [-0.45, -2.99, 0.03], [0.15, 0.6, -0.95], [0.83, 0.39, 0.24], [0.99, -0.64, 0.85], [1.43, 1.74, 0.61], [0.37, 2.83, 0.53], [-0.77, 2.54, 1.32], [-2.36, -1.61, -0.96], [-1.58, -0.75, 0.41], [0.89, -2.99, -0.62], [-0.32, -3.03, 1.43], [-1.25, -4.07, -0.47], [2.24, 1.9, -0.04], [1.8, 1.64, 1.7], [0.85, 3.84, 0.85], [0.08, 3.0, -0.48]],
 "forces": [[0.58, 0.83, 2.95], [0.99, 1.08, -6.29], [-1.07, -0.65, 4.59], [0.39, 1.59, -1.72], [-0.58, -2.45, 1.05], [0.59, 0.7, 0.02], [-0.58, 0.87, -0.97], [-1.62, -1.05, 3.49], [1.08, 1.76, 0.8], [1.33, 0.18, -0.74], [0.34, 0.06, -0.3], [0.08, -1.03, -0.93], [-0.37, -0.15, 0.13], [0.0, -0.08, 1.33], [-0.38, -0.62, -0.18], [1.16, 0.57, -0.91], [-0.37, 0.21, -1.85], [-0.95, -1.61, 0.06], [-0.63, -0.22, -0.52]]}

# O=CCC(=O)/C=C\[N+](=O)[O-]

Energy above the relaxed shape: 0.96 eV

{"atoms": ["O", "C", "C", "C", "O", "C", "C", "N", "O", "O", "H", "H", "H", "H", "H"],
 "positions": [[1.55, -1.38, -1.75], [1.8, -0.22, -1.47], [1.39, 0.51, -0.3], [0.67, -0.4, 0.67], [1.16, -0.67, 1.76], [-0.54, -0.99, 0.39], [-1.82, -0.51, 0.37], [-2.05, 0.87, 0.82], [-1.03, 1.52, 1.07], [-3.28, 1.26, 0.97], [2.42, 0.42, -2.16], [0.76, 1.4, -0.62], [2.31, 1.0, 0.25], [-0.51, -2.04, -0.1], [-2.75, -1.02, 0.1]],
 "forces": [[0.07, 1.09, 0.52], [1.33, -0.76, -2.63], [-0.03, 2.21, 2.4], [3.29, 2.06, 2.05], [0.38, 0.06, -0.08], [-6.19, -3.25, -3.32], [1.15, 0.12, 0.36], [-2.01, 0.3, 0.61], [-1.14, 0.26, -0.06], [3.56, -1.0, -0.56], [-0.34, -0.66, 0.17], [0.56, -1.14, 0.33], [-1.62, -1.13, -1.12], [0.26, 1.7, 1.15], [0.73, 0.17, 0.19]]}

# CC(=O)O/C=C/[C@@H]1C[C@@H]1CCO

Energy above the relaxed shape: 4.57 eV

{"atoms": ["C", "C", "O", "O", "C", "C", "C", "C", "C", "C", "C", "O", "H", "H", "H", "H", "H", "H", "H", "H", "H", "H", "H", "H", "H", "H"],
 "positions": [[-0.57, 1.48, 4.38], [-0.73, 1.93, 3.13], [-0.84, 3.0, 2.59], [-0.74, 0.79, 2.11], [-0.86, 0.85, 0.94], [-0.68, -0.24, 0.11], [-0.95, 0.04, -1.51], [-1.45, -1.17, -2.07], [-0.13, -0.76, -2.34], [1.09, -1.63, -1.88], [2.45, -0.88, -1.76], [2.34, -0.08, -0.61], [-1.42, 0.91, 4.88], [-0.57, 2.5, 4.96], [0.43, 1.01, 4.63], [-1.28, 1.92, 0.53], [-0.38, -1.23, 0.48], [-1.31, 0.94, -1.69], [-2.33, -1.07, -2.93], [-1.64, -2.12, -1.53], [0.14, -0.25, -3.3], [0.85, -2.29, -0.95], [1.23, -2.43, -2.66], [3.27, -1.49, -1.53], [2.51, -0.29, -2.68], [1.54, 0.37, -0.6]],
 "forces": [[1.06, 0.17, 8.37], [-1.1, 0.96, -10.1], [0.11, -0.29, 1.66], [1.53, -0.97, 13.71], [-2.17, 1.89, -11.88], [-0.71, 2.98, -1.87], [1.43, -3.27, 8.27], [-6.25, -2.89, -3.74], [5.88, -0.24, -3.34], [-0.22, -2.12, -0.04], [-3.99, 0.83, 0.29], [3.05, -0.19, 0.68], [0.99, 0.33, -1.17], [0.09, -1.85, -0.58], [-1.39, 0.31, -0.73], [1.21, -2.45, 0.44], [-0.21, 0.78, -0.31], [-1.42, 3.82, -1.07], [2.48, -0.25, 2.0], [0.3, 1.12, 0.08], [-0.56, -0.86, 0.71], [0.49, 1.57, -1.36], [-0.28, 0.76, 0.36], [1.36, -1.25, -0.38], [0.74, -0.06, 0.07], [-2.4, 1.18, -0.04]]}

# COCC[C@@](C)(O)C#N

Energy above the relaxed shape: 3.79 eV

{"atoms": ["C", "O", "C", "C", "C", "C", "O", "C", "N", "H", "H", "H", "H", "H", "H", "H", "H", "H", "H", "H"],
 "positions": [[-0.12, 2.93, 0.48], [0.35, 1.58, 0.28], [0.0, 1.06, -0.79], [0.37, -0.38, -0.93], [0.06, -1.26, 0.43], [0.47, -2.7, 0.37], [0.73, -0.68, 1.4], [-1.37, -1.18, 0.6], [-2.54, -0.97, 0.77], [0.26, 3.59, -0.6], [0.25, 3.51, 1.28], [-1.3, 2.81, 0.32], [0.32, 1.41, -1.75], [-1.22, 1.03, -0.87], [-0.02, -0.96, -1.75], [1.47, -0.51, -0.93], [0.28, -3.15, 1.2], [1.45, -2.72, 0.06], [-0.22, -3.33, -0.53], [0.74, 0.23, 1.46]],
 "forces": [[-2.01, 0.2, -6.16], [3.45, 5.25, 7.93], [-6.6, -5.13, -7.68], [1.51, -2.77, 2.44], [-0.79, 1.11, -3.86], [-2.82, 0.61, -7.66], [2.49, -2.9, 3.9], [-6.51, 1.17, 1.18], [4.73, -0.94, -0.76], [-1.09, -1.75, 3.08], [0.29, -0.39, 1.11], [2.47, 0.81, 0.89], [0.43, 1.52, -0.31], [2.19, 0.41, -0.05], [-0.43, 0.55, -0.56], [-0.24, 0.25, -0.29], [-0.87, -2.7, 5.11], [2.3, -0.41, -0.42], [2.0, 1.94, 2.56], [-0.49, 3.16, -0.46]]}

# CC#C[C@@H]1CC[C@H]1CF

Energy above the relaxed shape: 0.23 eV

{"atoms": ["C", "C", "C", "C", "C", "C", "C", "C", "F", "H", "H", "H", "H", "H", "H", "H", "H", "H", "H", "H"],
 "positions": [[1.29, -3.15, 1.82], [0.7, -1.86, 1.35], [0.19, -0.85, 0.93], [-0.43, 0.35, 0.39], [-1.87, 0.29, -0.18], [-1.43, 1.29, -1.27], [0.03, 0.88, -0.99], [1.1, 1.93, -0.99], [1.33, 2.39, -2.28], [0.99, -3.94, 1.29], [1.03, -3.24, 2.91], [2.4, -3.01, 1.82], [-0.37, 1.17, 1.12], [-2.06, -0.7, -0.6], [-2.68, 0.56, 0.48], [-1.81, 1.15, -2.28], [-1.61, 2.32, -0.96], [0.33, 0.04, -1.62], [2.04, 1.53, -0.61], [0.8, 2.79, -0.38]],
 "forces": [[1.69, 4.42, 3.02], [0.11, -0.97, -0.07], [0.01, 0.0, 0.02], [0.03, 0.01, 0.03], [-0.01, -0.03, 0.03], [0.01, 0.02, -0.01], [-0.01, -0.01, 0.0], [0.03, 0.02, 0.0], [0.0, 0.0, -0.01], [-1.05, -2.8, -1.89], [0.06, -0.27, -0.91], [-0.84, -0.4, -0.2], [-0.01, 0.01, 0.0], [0.0, 0.01, 0.0], [0.0, 0.0, -0.01], [0.0, 0.0, 0.0], [0.0, 0.0, 0.0], [0.0, 0.0, 0.0], [-0.01, 0.0, 0.0], [0.0, 0.0, 0.0]]}